## Molecules in contact (computed, gas phase, best geometry found, against the relaxed molecules far apart, machine-learned potential, ±0.004 eV)

pair: interaction energy (eV) | closest contact
CNC with CP: -0.153 | N···H 2.73 Å
[NH4+] with COC=O: -1.058 | H···O 1.58 Å
OB(O)CBr with O: -0.376 | H···O 1.88 Å
ClC(Cl)Cl with Nc1ccccc1: -0.287 | H···C 2.58 Å
ClC1=NCCO1 with CCl: -0.209 | N···H 2.47 Å
O with N#Cc1ccccc1: -0.238 | H···N 2.24 Å
C=CCC[P@@H]S with C: -0.032 | H···H 2.57 Å
CC[C@@H]1CO1 with CNC(C)=O: -0.303 | O···H 1.91 Å
PCS with C1CO1: -0.185 | H···O 2.14 Å
CN(C)/C=N/N with N#Cc1ccccc1: -0.299 | N···H 2.41 Å
C[C@@H](N)F with c1cnc[nH]1: -0.329 | H···N 2.16 Å
O=C1C[C@@H](S)N1 with CC: -0.075 | H···H 2.46 Å